Calculated geometry and vibrations of O=S(=O)(Nc1ccccc1)c1cnccn1, C10H9N3O2S (gas phase, Å, at the energy minimum):

25
O=S(=O)(Nc1ccccc1)c1cnccn1
C 0.24 0.39 -1.51
C 0.17 -0.98 -1.73
H -3.01 -1.18 -2.88
C -0.86 1.20 -1.78
C -0.09 0.84 2.47
H 1.03 -1.60 -1.50
S 1.51 1.73 0.41
C 0.91 0.53 1.57
N 1.50 -0.67 1.51
H -1.04 -2.61 -2.42
H 1.52 -2.54 2.38
H 2.26 0.34 -1.11
C -1.00 -1.54 -2.24
O 2.89 1.97 0.67
H -0.55 1.82 2.47
H -0.27 -1.99 4.04
C 0.07 -1.25 3.32
H -0.79 2.27 -1.61
N -0.52 -0.06 3.36
C -2.03 0.63 -2.26
N 1.46 0.96 -1.04
O 0.55 2.78 0.40
H -2.88 1.26 -2.46
C -2.10 -0.74 -2.49
C 1.06 -1.56 2.40

Vibrational wavenumbers, cm⁻¹: 25, 30, 47, 114, 127, 162, 220, 276, 293, 318, 357, 402, 412, 415, 490, 505, 552, 568, 613, 625, 631, 667, 707, 766, 769, 786, 844, 848, 870, 916, 935, 972, 986, 1000, 1006, 1020, 1034, 1050, 1062, 1103, 1164, 1174, 1186, 1195, 1198, 1225, 1250, 1304, 1316, 1349, 1396, 1423, 1448, 1492, 1509, 1533, 1575, 1612, 1643, 1651, 3179, 3184, 3190, 3200, 3200, 3212, 3217, 3226, 3562
Zero-point energy: 116.3 kcal/mol
Entropy at 298.15 K (vibrations below 60 cm^-1 counted as 60): 476.9 J/(mol K)
Rotational constants (GHz): 0.692, 0.429, 0.338